## Conformers (calculated, isolated molecules, atoms numbered as in the SMILES, hydrogens last, ±0.4 kJ/mol)

### COC[Si](C)(C)O[C@H]1[C@H](C)[C@H](C(F)F)C[C@H]1F

conformer	shape	relative energy (kJ/mol)
1	C1-O2-C3-Si4 180°; O2-C3-Si4-C5 178°; C3-Si4-O7-C8 56°; Si4-O7-C8-C9 144°; C9-C11-C12-F13 -174°	0.0
2	C1-O2-C3-Si4 -179°; O2-C3-Si4-C5 55°; C3-Si4-O7-C8 -7°; Si4-O7-C8-C9 160°; C9-C11-C12-F13 177°	2.0
3	C1-O2-C3-Si4 -177°; O2-C3-Si4-C5 74°; C3-Si4-O7-C8 -57°; Si4-O7-C8-C9 -93°; C9-C11-C12-F13 180°	2.4
4	C1-O2-C3-Si4 177°; O2-C3-Si4-C5 171°; C3-Si4-O7-C8 32°; Si4-O7-C8-C9 131°; C9-C11-C12-F13 66°	4.8
5	C1-O2-C3-Si4 180°; O2-C3-Si4-C5 62°; C3-Si4-O7-C8 -160°; Si4-O7-C8-C9 168°; C9-C11-C12-F13 -53°	6.6

### COC[Si](C)(C)O[C@H]1[C@H](C)[C@@H](C(F)F)C[C@H]1F

conformer	shape	relative energy (kJ/mol)
1	C1-O2-C3-Si4 -180°; O2-C3-Si4-C5 178°; C3-Si4-O7-C8 56°; Si4-O7-C8-C9 143°; C9-C11-C12-F13 64°	0.0
2	C1-O2-C3-Si4 -177°; O2-C3-Si4-C5 -56°; C3-Si4-O7-C8 38°; Si4-O7-C8-C9 -66°; C9-C11-C12-F13 64°	0.3
3	C1-O2-C3-Si4 179°; O2-C3-Si4-C5 -64°; C3-Si4-O7-C8 -177°; Si4-O7-C8-C9 155°; C9-C11-C12-F13 -178°	1.5
4	C1-O2-C3-Si4 178°; O2-C3-Si4-C5 175°; C3-Si4-O7-C8 61°; Si4-O7-C8-C9 146°; C9-C11-C12-F13 -61°	2.3
5	C1-O2-C3-Si4 -178°; O2-C3-Si4-C5 -170°; C3-Si4-O7-C8 -157°; Si4-O7-C8-C9 170°; C9-C11-C12-F13 -61°	4.0

### COC[Si](C)(C)c1c(C)cc(C)cc1[C@H](C)CO

conformer	shape	relative energy (kJ/mol)
1	C1-O2-C3-Si4 170°; O2-C3-Si4-C5 -140°; C3-Si4-C7-C8 120°; C13-C14-C15-C16 58°; C14-C15-C17-O18 -168°; hydrogen bond O18-H···O2 2.13 Å	0.0
2	C1-O2-C3-Si4 175°; O2-C3-Si4-C5 -62°; C3-Si4-C7-C8 -172°; C13-C14-C15-C16 43°; C14-C15-C17-O18 -57°	5.3
3	C1-O2-C3-Si4 174°; O2-C3-Si4-C5 -169°; C3-Si4-C7-C8 6°; C13-C14-C15-C16 46°; C14-C15-C17-O18 65°	6.9
4	C1-O2-C3-Si4 175°; O2-C3-Si4-C5 -169°; C3-Si4-C7-C8 4°; C13-C14-C15-C16 56°; C14-C15-C17-O18 -170°	7.2
5	C1-O2-C3-Si4 -178°; O2-C3-Si4-C5 -54°; C3-Si4-C7-C8 -115°; C13-C14-C15-C16 56°; C14-C15-C17-O18 -171°	7.9